Vibrations (calculated, gas phase, harmonic)

CC[C@H]1CS[C@H]2CCS[C@@]2(C)[C@@]1(F)Br, C10H16BrFS2:

Frequencies (harmonic, cm-1): 62, 76, 105, 122, 153, 174, 195, 200, 224, 232, 251, 267, 287, 309, 327, 341, 374, 391, 435, 460, 498, 545, 563, 618, 707, 735, 761, 789, 804, 824, 847, 917, 922, 954, 994, 1005, 1012, 1054, 1070, 1083, 1092, 1104, 1130, 1148, 1164, 1176, 1194, 1221, 1242, 1261, 1278, 1288, 1315, 1326, 1335, 1361, 1363, 1393, 1414, 1422, 1470, 1489, 1497, 1501, 1505, 1508, 1511, 1514, 3037, 3038, 3052, 3057, 3058, 3061, 3072, 3080, 3096, 3117, 3119, 3121, 3121, 3135, 3138, 3155
Zero-point energy: 154.9 kcal/mol
Entropy at 298.15 K (vibrations below 60 cm^-1 counted as 60): 507.5 J/(mol K)
Rotational constants (GHz): 0.564, 0.429, 0.347

CC(C)(C)/N=C/C=C/c1ccco1, C11H15NO:

Frequencies (harmonic, cm-1): 22, 47, 62, 98, 150, 177, 213, 228, 254, 278, 288, 306, 350, 377, 379, 435, 487, 505, 573, 604, 679, 752, 756, 790, 812, 863, 882, 899, 934, 938, 943, 954, 961, 981, 1006, 1033, 1054, 1055, 1103, 1173, 1191, 1224, 1248, 1266, 1278, 1281, 1303, 1316, 1378, 1397, 1405, 1426, 1429, 1482, 1489, 1490, 1506, 1509, 1520, 1524, 1597, 1675, 1688, 3009, 3032, 3033, 3038, 3109, 3112, 3116, 3116, 3120, 3123, 3166, 3198, 3258, 3270, 3293
Zero-point energy: 148.7 kcal/mol
Entropy at 298.15 K (vibrations below 60 cm^-1 counted as 60): 480.4 J/(mol K)
Rotational constants (GHz): 2.846, 0.251, 0.243

CC(C)(C)/N=C\C=C/c1ccco1, C11H15NO:

Frequencies (harmonic, cm-1): 18, 45, 88, 97, 150, 173, 218, 220, 254, 263, 280, 293, 383, 391, 419, 428, 538, 579, 604, 681, 685, 731, 755, 758, 791, 835, 885, 894, 902, 936, 940, 944, 954, 963, 1001, 1034, 1056, 1060, 1089, 1108, 1184, 1228, 1243, 1244, 1267, 1271, 1324, 1397, 1400, 1405, 1428, 1433, 1447, 1480, 1490, 1493, 1507, 1509, 1518, 1526, 1585, 1658, 1671, 3034, 3040, 3044, 3111, 3112, 3119, 3125, 3135, 3136, 3164, 3167, 3232, 3258, 3270, 3292
Zero-point energy: 149.2 kcal/mol
Entropy at 298.15 K (vibrations below 60 cm^-1 counted as 60): 475.0 J/(mol K)
Rotational constants (GHz): 2.430, 0.318, 0.300

CC(C)(C)/N=C\C=C\c1ccco1, C11H15NO:

Frequencies (harmonic, cm-1): 39, 56, 60, 102, 171, 172, 218, 227, 261, 271, 288, 292, 363, 387, 400, 424, 470, 567, 604, 678, 680, 742, 754, 776, 815, 863, 884, 896, 899, 938, 940, 947, 950, 963, 997, 1034, 1058, 1059, 1100, 1133, 1189, 1222, 1245, 1266, 1267, 1289, 1303, 1326, 1400, 1401, 1420, 1429, 1435, 1480, 1490, 1493, 1507, 1508, 1520, 1524, 1594, 1672, 1680, 3035, 3039, 3043, 3068, 3111, 3112, 3119, 3125, 3134, 3136, 3167, 3235, 3259, 3270, 3292
Zero-point energy: 149.1 kcal/mol
Entropy at 298.15 K (vibrations below 60 cm^-1 counted as 60): 477.6 J/(mol K)
Rotational constants (GHz): 2.249, 0.315, 0.294

C#CC[C@H]1C=N1, C5H5N:

Frequencies (harmonic, cm-1): 54, 149, 322, 355, 396, 509, 648, 656, 754, 787, 888, 958, 1020, 1044, 1085, 1224, 1296, 1335, 1418, 1481, 1687, 2176, 3049, 3096, 3148, 3235, 3463
Zero-point energy: 51.8 kcal/mol
Entropy at 298.15 K (vibrations below 60 cm^-1 counted as 60): 327.7 J/(mol K)
Rotational constants (GHz): 13.282, 2.025, 1.869

C=Cc1cccc(C(C)=O)c1, C10H10O:

Frequencies (harmonic, cm-1): 26, 50, 146, 156, 173, 210, 268, 333, 417, 433, 450, 500, 566, 590, 597, 685, 714, 722, 811, 859, 926, 932, 944, 984, 998, 1014, 1020, 1046, 1047, 1100, 1129, 1192, 1214, 1302, 1316, 1340, 1348, 1393, 1442, 1478, 1479, 1488, 1525, 1632, 1646, 1684, 1746, 3048, 3119, 3154, 3162, 3167, 3187, 3195, 3200, 3211, 3246
Zero-point energy: 106.9 kcal/mol
Entropy at 298.15 K (vibrations below 60 cm^-1 counted as 60): 418.0 J/(mol K)
Rotational constants (GHz): 2.441, 0.675, 0.531